Computed positions (Å), a relaxed molecule. Atoms in the order of the SMILES, hydrogens last

21
C8H12S
C -0.408 3.808 0.892
C -1.336 3.062 0.295
C -1.887 1.806 0.879
S -1.534 0.347 -0.146
C 0.213 0.309 -0.012
C 0.949 -0.791 -0.210
C 0.427 -2.131 -0.513
C 1.228 -3.338 -0.093
C 1.138 -2.978 -1.543
H -0.012 3.537 1.863
H -0.029 4.709 0.432
H -1.714 3.341 -0.682
H -1.509 1.638 1.887
H -2.976 1.839 0.922
H 0.684 1.262 0.191
H 2.028 -0.690 -0.156
H -0.649 -2.233 -0.474
H 2.164 -3.154 0.414
H 0.683 -4.202 0.255
H 2.010 -2.550 -2.012
H 0.528 -3.592 -2.187

SMILES: C=CCS/C=C\C1CC1